Geometry (calculated, gas phase, Å, at the energy minimum):

17
C7H7F2N
H -2.0010 -0.8842 2.0261
F 0.4176 -0.3167 -3.0618
C -0.3735 0.4697 1.7385
H 1.9206 2.4523 0.5262
H 0.6834 -2.0666 -2.1772
C 0.6061 0.9439 0.8632
F -1.2123 -1.7076 -2.6164
H -1.8380 -1.8635 -0.2477
C -1.2430 -0.5348 1.3394
C -0.1785 -0.6181 -0.8030
C -0.0227 -1.2364 -2.1612
H 1.4495 0.7451 -1.1035
H -0.4501 0.8922 2.7320
C 0.6986 0.3864 -0.4123
H 1.1809 2.5129 2.0133
N 1.5167 1.9164 1.2760
C -1.1541 -1.0908 0.0682
SMILES: Nc1cccc(C(F)F)c1

14
C6H6FN
C 0.6722 1.3171 -1.1694
H 1.5654 -1.6075 0.3087
N -0.8005 -1.5283 1.5546
H -2.0769 0.6396 0.7098
C -0.5919 1.4564 -0.6059
H -1.8022 -1.5621 1.6373
H 1.0817 2.0390 -1.8582
C -1.0935 0.5121 0.2783
C 1.4048 0.2010 -0.8121
C 0.9406 -0.7604 0.0642
C -0.3301 -0.6071 0.6207
H -0.4045 -2.4492 1.4728
F 2.6302 0.0341 -1.3386
H -1.1952 2.3154 -0.8619
SMILES: Nc1cccc(F)c1

15
C6H7NO
H -1.5723 2.6786 0.0149
O 2.4126 -1.1734 -0.6322
C 0.2901 -1.6251 0.4220
H -2.3303 0.5140 0.7462
N -0.8570 2.2846 -0.5725
C -0.9649 -1.1427 0.7772
H -0.0959 2.9286 -0.7063
C -1.3487 0.1535 0.4711
C 0.7963 0.5231 -0.5669
C -0.4627 0.9973 -0.2053
H 1.4978 1.1529 -1.0965
H 2.5393 -2.0862 -0.3666
H 0.5858 -2.6368 0.6650
H -1.6531 -1.7905 1.3015
C 1.1629 -0.7778 -0.2516
SMILES: Nc1cccc(O)c1

15
C6H7NS
H 0.6707 0.5014 3.0471
S 0.6432 0.9967 -2.8794
H -0.1126 0.2176 -3.6580
C -0.9031 -0.6306 -1.2484
H 1.6403 1.4747 2.1120
H -0.8549 -1.1178 2.1141
H -1.4372 -0.9511 -2.1309
H -2.0528 -1.8435 0.0862
C 0.4615 0.2080 1.0517
H 1.6333 1.4124 -0.2852
C -1.2471 -1.1276 0.0030
C 0.8168 0.7058 -0.2015
N 1.1835 0.5814 2.1853
C -0.5792 -0.7182 1.1476
C 0.1375 0.2909 -1.3436
SMILES: Nc1cccc(S)c1

18
C8H7ClO2
C 2.1529 0.0101 -1.1930
O 2.2803 -1.2916 -1.5169
Cl -3.0920 -2.1909 0.6610
C -0.0316 1.0980 0.7996
C -1.9152 -0.9224 0.7190
H -1.1891 -1.3448 -1.2513
H 0.8737 1.5982 -1.7178
C -1.8161 -0.1361 1.8573
C -0.8638 0.8769 1.8889
H 0.3948 0.0297 -2.4004
H -2.4707 -0.3165 2.6965
H -0.7745 1.4960 2.7699
C -1.0905 -0.7145 -0.3790
C -0.1446 0.3053 -0.3419
H 3.1628 -1.5587 -1.2300
C 0.7771 0.5343 -1.5165
H 0.7129 1.8815 0.8320
O 3.0335 0.6455 -0.6774
SMILES: O=C(O)Cc1cccc(Cl)c1